Deprotonation enthalpies, computed (isolated molecules, 298.15 K, machine-learned potential, ±2 kJ/mol)

O=C(Nc1cccnc1)C1CCC2CCCC2C1

| ion formed | atom | deprotonation enthalpy (kJ/mol) |
| --- | --- | --- |
| O=C([N-]c1cccnc1)C1CCC2CCCC2C1 | N | 1430 |
| O=C(Nc1cccnc1)[C-]1CCC2CCCC2C1 | C | 1520 |

CCC(=O)CSC

| ion formed | atom | deprotonation enthalpy (kJ/mol) |
| --- | --- | --- |
| CCC(=O)[CH-]SC | C | 1493 |
| C[CH-]C(=O)CSC | C | 1517 |